# Isomers of C7H11NO (computed, isolated molecules, 298.15 K, ±0.008 eV)

isomer                   ΔH relative to the lowest isomer listed (eV)
C(=N/C[C@@H]1CO1)/C1CC1  0.116
C(=N\C[C@@H]1CO1)/C1CC1  0.000